Geometry, calculated (isolated molecules, Å, at the energy minimum)

18
C6H8BrNO2
H 1.27 -1.17 -1.55
C 0.53 -0.87 3.35
H -1.88 0.99 -2.04
H -0.74 0.71 -0.12
C 0.03 -0.04 -0.26
C -0.06 -0.17 2.16
C 0.50 -0.42 -1.46
O 0.44 -0.28 -3.79
H 0.58 -0.17 4.18
H 1.21 -1.25 0.92
N 0.48 -0.56 0.94
C 0.01 0.13 -2.72
H 1.52 -1.28 3.16
Br -0.31 2.90 -2.19
O -0.95 0.64 2.23
H -1.43 1.32 -3.74
C -1.07 1.20 -2.72
H -0.13 -1.69 3.64

Structure: CC(=O)N/C=C/C(=O)CBr

18
C6H8BrNO2
C 0.08 1.33 0.85
C 0.87 -3.07 -0.96
H -0.25 -0.77 -0.61
N 0.56 -0.86 -0.02
H 0.05 -3.60 -0.48
C 1.36 -1.99 -0.03
C 0.83 0.20 0.80
H 1.68 -3.77 -1.14
C -1.87 2.81 0.19
O -1.51 0.68 -0.77
H 0.38 2.12 1.52
Br -0.76 4.32 -0.33
H -2.14 2.98 1.23
H -2.74 2.80 -0.45
H 1.70 0.07 1.42
C -1.10 1.52 0.02
O 2.34 -2.09 0.66
H 0.51 -2.66 -1.90

Structure: CC(=O)N/C=C\C(=O)CBr

37
C13H13Cl2N7O2
Cl -1.67 -1.12 4.63
H 1.62 -3.09 -0.31
C 0.33 2.21 0.89
C -1.20 -2.13 0.66
C 1.45 -2.11 -0.73
N -2.01 -2.39 -0.34
H 1.47 1.16 -4.32
N -2.95 -0.22 -0.06
N 0.97 -0.74 -2.63
H 1.34 -0.93 3.42
H -0.54 -2.91 1.01
H 1.13 -2.79 -2.73
N -2.13 0.04 0.95
C 1.49 -0.98 0.11
N 1.79 -1.14 1.46
C -1.23 -0.87 1.29
H -1.71 0.76 3.20
C 1.06 0.31 -1.84
H 2.07 2.28 -0.34
H -0.27 1.03 -4.04
C 1.58 1.55 0.32
C -0.93 0.08 3.50
N -0.54 2.67 -0.02
C 0.97 -0.90 2.40
Cl -3.85 -1.64 -2.02
O 0.86 1.54 -2.37
H -1.45 2.96 0.30
H 2.25 1.35 1.15
H 0.52 2.64 -4.02
O 0.16 2.31 2.10
C 0.63 1.59 -3.78
C 1.19 -1.94 -2.07
C -2.82 -1.38 -0.67
H -0.39 2.47 -1.00
H -0.16 0.61 4.04
C 1.35 0.29 -0.46
N -0.37 -0.56 2.35

Structure: COc1nccc(/N=C\N(CCl)c2cnc(Cl)nn2)c1CC(N)=O

26
C10H11NO4
C -2.60 -1.36 2.96
H -1.94 -1.69 3.75
O -1.43 -0.45 -0.85
H -3.47 1.09 1.77
C 2.59 0.03 -2.40
H -0.19 0.33 -2.72
H 4.53 -0.88 -2.52
C 1.59 0.47 -1.54
H 3.15 -0.40 1.31
H -3.53 -0.97 3.37
C 3.74 -0.53 -1.87
H 1.05 0.63 0.54
C 0.34 1.08 -2.13
O -2.06 1.34 0.37
O -0.54 1.61 -1.14
H -3.40 -0.23 0.59
C -1.91 -0.33 2.12
H 2.49 0.13 -3.48
H -2.85 -2.21 2.32
O -0.72 -0.12 2.17
C -1.34 0.71 -0.57
C 2.98 -0.26 0.25
C -2.81 0.46 1.19
N 3.95 -0.69 -0.56
H 0.59 1.93 -2.76
C 1.79 0.32 -0.18

Structure: CC(=O)COC(=O)OCc1ccncc1

47
C16H29NO
C 0.77 -0.14 -1.19
C -0.26 0.98 -1.32
H -1.27 0.58 -1.33
C 0.62 -0.99 0.07
H 2.92 -1.69 -1.54
H -3.49 3.18 1.83
H 2.17 1.20 -2.09
H 3.21 -0.80 -3.04
H -2.12 3.89 0.98
H 3.28 -0.02 0.45
C 2.55 -0.89 -2.18
H -2.42 -4.29 -0.43
C -1.98 -3.33 1.52
H -1.63 -4.31 1.83
C 1.21 2.72 -0.05
H 3.96 1.26 -0.51
H -0.38 -3.28 -0.73
C 2.22 0.38 -1.37
C 2.26 1.87 0.69
C -0.17 2.08 -0.26
C -2.41 3.12 1.69
H 1.75 1.37 1.52
H 0.08 -2.75 1.94
C -0.75 -1.59 0.32
H -0.11 1.45 -2.29
H -1.92 3.32 2.64
H 1.03 3.61 0.56
H 0.85 -0.39 0.95
N -1.15 -2.62 -0.65
H 1.59 3.06 -1.01
C -2.02 1.74 1.20
H 1.35 -1.81 0.05
H 0.74 -0.50 -3.35
O -0.62 1.62 1.02
H -2.30 0.98 1.93
H -0.83 2.89 -0.59
H -1.09 -1.55 2.49
H -3.17 -2.72 -0.20
C 1.03 -1.03 -2.44
H 2.98 2.55 1.14
H -2.87 -3.09 2.10
C -2.27 -3.30 -0.00
H 0.58 -2.02 -2.44
H -2.55 1.50 0.27
C 3.02 0.83 -0.17
C -0.87 -2.27 1.70
H -1.51 -0.81 0.27

Structure: CCO[C@H]1CCC[C@H]2CC[C@]2(C[C@@H]2CCCN2)C1